Enthalpies of isomers of C8H15NO2S (calculated, gas phase, 298.15 K, machine-learned potential, ±0.01 eV)

isomer: enthalpy above the lowest of these (eV)
- C=CO[C@H](/C=C/N(C)C)[S@@](C)=O: 0.000
- C=CO[C@H](/C=C/N(C)C)[S@](C)=O: 0.001
- C=CO[C@H](/C=C\N(C)C)[S@@](C)=O: 0.151
- C=CO[C@H](/C=C\N(C)C)[S@](C)=O: 0.163